# Computed geometry (gas phase, Å, at the energy minimum)

28
C12H11F3O2
O 0.846 0.859 1.757
C 0.659 2.129 4.029
F 3.295 -2.932 -1.755
F 1.676 -4.347 -1.682
H 0.412 -3.203 0.046
C -0.508 -0.014 -0.661
C 0.365 -2.258 -0.474
C -2.558 1.384 -1.099
H 1.590 2.523 3.629
C -0.441 -1.236 0.006
C 0.238 0.167 -1.826
H 0.194 1.111 -2.352
H -1.017 -1.381 0.909
H -3.159 2.204 -0.714
C 1.114 -2.060 -1.628
C -0.149 1.518 1.927
H -1.997 2.453 1.272
H 1.641 -0.699 -3.200
C 1.056 -0.847 -2.304
F 2.029 -3.198 -3.472
H -3.192 0.505 -1.227
H -2.187 1.651 -2.089
O -0.381 2.224 3.052
C -1.269 1.708 0.982
C -1.413 1.062 -0.185
H 0.811 1.093 4.321
H 0.322 2.720 4.872
C 2.024 -3.138 -2.134
SMILES: COC(=O)/C=C(/C)c1ccc(C(F)(F)F)cc1

28
C12H11F3O2
C -0.521 -0.039 0.510
C -1.098 0.980 3.049
C -1.258 -1.473 -1.451
C 0.915 -0.193 -1.449
H 1.585 0.494 -0.952
H -2.647 0.052 0.195
C 0.499 0.194 1.437
H 2.497 -0.136 -5.089
C 0.217 0.699 2.698
H 1.014 0.870 3.406
F -1.832 0.497 5.229
H -0.847 -2.042 -2.276
C 1.369 -0.627 -2.784
C 3.146 -0.491 -4.293
C -0.228 -0.566 -0.844
H 4.114 -0.007 -4.341
C -2.129 0.743 2.146
H 3.250 -1.569 -4.375
C -1.840 0.229 0.891
H -2.092 -0.886 -1.840
O 0.773 -1.304 -3.588
H 1.521 -0.046 1.178
F -0.371 2.061 5.010
F -2.410 2.392 4.395
O 2.604 -0.139 -3.016
C -1.424 1.487 4.421
H -3.150 0.963 2.422
H -1.657 -2.144 -0.691
SMILES: COC(=O)/C=C(\C)c1ccc(C(F)(F)F)cc1

27
C11H11NO4
O -3.423 -0.636 -1.078
H 1.159 2.837 1.414
C -0.365 -1.487 0.595
C 1.827 -0.608 -0.204
C 2.778 0.397 -0.303
H 0.361 -2.328 2.420
O 3.252 3.755 0.733
O -1.522 0.549 -1.243
H -0.552 1.033 1.560
C 0.383 0.857 1.047
H -0.658 -3.431 1.473
H -5.061 0.019 -2.048
H 2.020 -1.568 -0.663
H 1.007 -3.081 0.978
H -3.525 0.374 -2.889
C 1.326 1.869 0.968
O 4.548 2.441 -0.400
H -3.987 1.323 -1.468
C -2.126 -0.400 -0.808
C -4.033 0.340 -1.929
C 2.508 1.620 0.289
C -1.595 -1.470 0.062
C 0.620 -0.385 0.458
H -2.267 -2.298 0.243
N 3.512 2.686 0.200
H 3.711 0.249 -0.822
C 0.101 -2.656 1.413
SMILES: COC(=O)/C=C(/C)c1ccc([N+](=O)[O-])cc1

22
C9H10O2S
H 0.482 1.325 -1.980
H 1.506 -1.005 4.506
H -3.044 -0.898 -2.820
H -0.967 -1.432 3.726
H 2.937 1.403 0.217
C -0.445 -0.422 1.835
C 0.664 0.177 1.283
C 0.184 0.707 -1.146
C 0.863 0.871 0.011
O -1.093 -0.189 -2.828
C -0.217 -0.928 3.137
C -2.091 -1.095 -3.303
C -0.870 -0.256 -1.497
C 1.062 -0.715 3.569
H 2.055 2.374 -0.961
H -1.382 -0.496 1.314
S 1.988 0.116 2.406
C 1.981 1.884 0.005
O -1.477 -1.017 -0.781
H 1.821 2.637 0.777
H -1.797 -2.122 -3.100
H -2.158 -0.920 -4.371
SMILES: COC(=O)/C=C(/C)c1cccs1